## Proton affinities (computed, isolated molecules, 298.15 K, ±0.5 kcal/mol)

### O=C1CC(Br)CN1[N+](=O)[O-]

| ion formed | atom | proton affinity (kcal/mol) |
| --- | --- | --- |
| O=[N+]([O-])N1CC(Br)CC1=[OH+] | O | 198.1 |

### CC(=O)C=CN(C)Cc1ccccc1

| ion formed | atom | proton affinity (kcal/mol) |
| --- | --- | --- |
| CC(=[OH+])C=CN(C)Cc1ccccc1 | O | 234.0 |
| CC(=O)C=C[NH+](C)Cc1ccccc1 | N | 224.0 |

### CC(CO)c1c[nH]cn1

| ion formed | atom | proton affinity (kcal/mol) |
| --- | --- | --- |
| CC(CO)c1c[nH]c[nH+]1 | N | 235.0 |

### O=C1CCCCC1CO

| ion formed | atom | proton affinity (kcal/mol) |
| --- | --- | --- |
| OCC1CCCCC1=[OH+] | O | 209.4 |

### CCc1cc2ccc(SC)cc2o1

| ion formed | atom | proton affinity (kcal/mol) |
| --- | --- | --- |
| CCc1cc2ccc([SH+]C)cc2o1 | S | 205.9 |

### C=Cc1cc(C(C)(C)C)ccn1

| ion formed | atom | proton affinity (kcal/mol) |
| --- | --- | --- |
| C=Cc1cc(C(C)(C)C)cc[nH+]1 | N | 230.9 |

### O=CC(O)C(O)[N+](=O)[O-]

| ion formed | atom | proton affinity (kcal/mol) |
| --- | --- | --- |
| O=CC([OH2+])C(O)[N+](=O)[O-] | O | 183.3 |